Bond dissociation enthalpy by substituent, calculated (isolated molecules, 298.15 K, ±0.5 kcal/mol)

substituent: molecule; product; bond dissociation enthalpy (kcal/mol)
cyano: N#Cc1cccc(S(=O)(=O)NCCO)c1; N#Cc1cccc(S(=O)(=O)N[CH]CO)c1 + [H]; 94.7
carboxy: O=C(O)c1cccc(S(=O)(=O)NCCO)c1; O=C(O)c1cccc(S(=O)(=O)N[CH]CO)c1 + [H]; 95.2
vinyl: C=Cc1cccc(S(=O)(=O)NCCO)c1; C=Cc1cccc(S(=O)(=O)N[CH]CO)c1 + [H]; 94.7
formyl: O=Cc1cccc(S(=O)(=O)NCCO)c1; O=Cc1cccc(S(=O)(=O)N[CH]CO)c1 + [H]; 94.9
chloro: O=S(=O)(NCCO)c1cccc(Cl)c1; O=S(=O)(N[CH]CO)c1cccc(Cl)c1 + [H]; 95.4

carbamoyl: CCCNCC(N)=O; [CH2]CC + [NH]CC(N)=O; 82.6
methylsulfonyl: CCCNCS(C)(=O)=O; [CH2]CC + CS(=O)(=O)C[NH]; 84.2
ethyl: CCCNCCC; [CH2]CC + CCC[NH]; 81.8
fluoro: CCCNCF; [CH2]CC + [NH]CF; 86.0
bromo: CCCNCBr; [CH2]CC + [NH]CBr; 88.0

carbamoyl: NC(=O)N1CCC(C(F)(F)F)C1; NC(=O)N1CC[C](C(F)(F)F)C1 + [H]; 99.6
hydroxymethyl: OCN1CCC(C(F)(F)F)C1; OCN1CC[C](C(F)(F)F)C1 + [H]; 98.9
ethyl: CCN1CCC(C(F)(F)F)C1; CCN1CC[C](C(F)(F)F)C1 + [H]; 99.0
aminomethyl: NCN1CCC(C(F)(F)F)C1; NCN1CC[C](C(F)(F)F)C1 + [H]; 99.0
vinyl: C=CN1CCC(C(F)(F)F)C1; C=CN1CC[C](C(F)(F)F)C1 + [H]; 98.7